Electron affinities of radicals (calculated, isolated molecules, 298.15 K, from a machine-learned potential, ±2 kJ/mol):

radical: anion; electron affinity (kJ/mol)
- CCc1cc2ccc([O])cc2o1: CCc1cc2ccc([O-])cc2o1; 206.0
- CCc1cc2ccc([S])cc2o1: CCc1cc2ccc([S-])cc2o1; 220.1
- CCc1cc2ccc(C([NH])=O)cc2o1: CCc1cc2ccc(C([NH-])=O)cc2o1; 290.8